Reaction thermochemistry (computed, gas phase, 298.15 K, ±0.4 to 1 kcal/mol):

reaction: type, reaction enthalpy (kcal/mol), Gibbs energy of reaction (kcal/mol)
- CC(=O)CC1OC1C#N + ClCl -> CC(=O)CC1(Cl)OC1C#N + Cl: chlorination of a saturated carbon, -28.8, -28.1
- CC(=O)CC1OC1C#N + [H][H] -> CC(O)CC1OC1C#N: hydrogenation of the C=O bond, -14.9, -5.4
- C=Cc1cnccn1 + Br -> BrCCc1cnccn1: addition of hydrogen bromide to the C=C bond, -15.4, -4.8
- C=Cc1cnccn1 + [H][H] -> CCc1cnccn1: hydrogenation of the C=C bond, -28.6, -20.3
- CN(C)CCCCCN(C)C + C -> CCCCN(C)C + CCN(C)C: exchange of groups with methane, 2.6, -0.3
- CN(C)CCCCCN(C)C + C -> CCCCCN(C)C + CN(C)C: exchange of groups with methane, 3.3, 1.2
- CC(C)(C)C1CCC(=O)C(CO)C1 + NO -> CC(C)(C)C1CCC(=NO)C(CO)C1 + O: oxime formation, -8.5, -6.6
- CC(C)(C)C1CCC(=O)C(CO)C1 + CN -> CN=C1CCC(C(C)(C)C)CC1CO + O: imine formation with methylamine, -1.2, 0.3
- CC(=O)CC=CCC#N + O -> CC(=O)CC=CCC(N)=O: addition of water to the C≡N bond, -20.7, -8.6
- CC(=O)CC=CCC#N + [H][H] -> CC(=O)CCCCC#N: hydrogenation of the C=C bond, -31.3, -20.9
- OCCC1C=N1 -> O=CCC1C=N1 + [H][H]: loss of hydrogen from the alcohol, 18.9, 9.3
- OCCC1C=N1 + ClCl -> OC(Cl)CC1C=N1 + Cl: chlorination of a saturated carbon, -34.7, -34.1
- Cc1ccc(C2CS2)cc1 + O[N+](=O)[O-] -> Cc1ccc(C2CS2)cc1[N+](=O)[O-] + O: nitration of the aromatic ring with nitric acid, -28.7, -26.4
- Cc1ccc(C2CS2)cc1 + ClCl -> ClCc1ccc(C2CS2)cc1 + Cl: chlorination of a saturated carbon, -27.1, -26.2
- CC(=O)Nc1cn[nH]c1 + O -> CC(=O)O + Nc1cn[nH]c1: hydrolysis of the C(=O)-N bond, 5.5, 3.7
- CC(=O)Nc1cn[nH]c1 + O[N+](=O)[O-] -> CC(=O)Nc1cn[nH]c1[N+](=O)[O-] + O: nitration of the aromatic ring with nitric acid, -29.2, -27.5
- CC(=O)Nc1cc(C#N)cc(N)n1 + C -> CC + N#Cc1cc(N)nc(NC=O)c1: exchange of groups with methane, 9.1, 9.0
- CC(=O)Nc1cc(C#N)cc(N)n1 + ClCl -> CC(=O)Nc1nc(N)cc(C#N)c1Cl + Cl: chlorination of the aromatic ring, -22.9, -21.6
- C=CCCOCOCc1ccc(N)cc1 + O[N+](=O)[O-] -> C=CCCOCOCc1ccc(N)cc1[N+](=O)[O-] + O: nitration of the aromatic ring with nitric acid, -29.4, -27.2
- C=CCCOCOCc1ccc(N)cc1 + Cl -> Nc1ccc(COCOCCCCCl)cc1: addition of hydrogen chloride to the C=C bond, -15.5, -4.0
- C=CC1COC(C(=O)OC)C(C#N)C1 + O -> C=CC1COC(C(=O)OC)C(C(N)=O)C1: addition of water to the C≡N bond, -20.0, -8.3
- C=CC1COC(C(=O)OC)C(C#N)C1 + Br -> COC(=O)C1OCC(C(C)Br)CC1C#N: addition of hydrogen bromide to the C=C bond, -18.7, -7.2
- N#CC(N)Cc1ccc(C(F)(F)F)cc1 + O -> NC(=O)C(N)Cc1ccc(C(F)(F)F)cc1: addition of water to the C≡N bond, -21.5, -9.6
- N#CC(N)Cc1ccc(C(F)(F)F)cc1 + ClCl -> N#CC(N)C(Cl)c1ccc(C(F)(F)F)cc1 + Cl: chlorination of a saturated carbon, -27.2, -26.4